Conformers, computed (isolated molecules, atoms numbered as in the SMILES, hydrogens last, from a machine-learned potential, ±0.004 eV)

CC(=O)N[C@@H](C)Oc1nsc(B(O)OCn2cnc(C(F)F)c2)n1

conformer,shape,relative energy (eV)
1,C1-C2-N4-C5 -14°; C2-N4-C5-C6 168°; N4-C5-O7-C8 155°; C5-O7-C8-N9 1°; S10-C11-B12-O13 178°,0.000
2,C1-C2-N4-C5 -14°; C2-N4-C5-C6 168°; N4-C5-O7-C8 156°; C5-O7-C8-N9 2°; S10-C11-B12-O13 -178°,0.003
3,C1-C2-N4-C5 -35°; C2-N4-C5-C6 142°; N4-C5-O7-C8 56°; C5-O7-C8-N9 -177°; S10-C11-B12-O13 147°; hydrogen bond O13-H···O3 1.91 Å,0.015
4,C1-C2-N4-C5 174°; C2-N4-C5-C6 159°; N4-C5-O7-C8 97°; C5-O7-C8-N9 -154°; S10-C11-B12-O13 -40°,0.196
5,C1-C2-N4-C5 172°; C2-N4-C5-C6 162°; N4-C5-O7-C8 142°; C5-O7-C8-N9 -167°; S10-C11-B12-O13 40°,0.233

COC(=O)[C@@H]1CC[C@@H]2[C@@H](CCC[C@@H]2C)C1

conformer,shape,relative energy (eV)
1,C1-O2-C3-O4 1°; O2-C3-C5-C6 -163°; C3 on C5 equatorial; C13 on C8 equatorial; C10 on C9 axial; C7 on C8 axial; C15 on C9 equatorial; C14 on C13 equatorial,0.000
2,C1-O2-C3-O4 -1°; O2-C3-C5-C6 -73°; C3 on C5 equatorial; C13 on C8 equatorial; C10 on C9 axial; C7 on C8 axial; C15 on C9 equatorial; C14 on C13 equatorial,0.004
3,C1-O2-C3-O4 0°; O2-C3-C5-C6 65°; C3 on C5 equatorial; C13 on C8 equatorial; C10 on C9 axial; C7 on C8 axial; C15 on C9 equatorial; C14 on C13 equatorial,0.030
4,C1-O2-C3-O4 0°; O2-C3-C5-C6 176°; C3 on C5 axial; C13 on C8 axial; C10 on C9 equatorial; C7 on C8 equatorial; C15 on C9 axial; C14 on C13 axial,0.236

COC(=O)[C@@H]1CC[C@@H]2[C@@H](CCC[C@H]2C)C1

conformer,shape,relative energy (eV)
1,C1-O2-C3-O4 1°; O2-C3-C5-C6 -162°; C3 on C5 equatorial; C13 on C8 equatorial; C10 on C9 axial; C7 on C8 axial; C15 on C9 equatorial; C14 on C13 axial,0.000
2,C1-O2-C3-O4 -1°; O2-C3-C5-C6 -83°; C3 on C5 equatorial; C13 on C8 equatorial; C10 on C9 axial; C7 on C8 axial; C15 on C9 equatorial; C14 on C13 axial,0.003
3,C1-O2-C3-O4 0°; O2-C3-C5-C6 68°; C3 on C5 equatorial; C13 on C8 equatorial; C10 on C9 axial; C7 on C8 axial; C15 on C9 equatorial; C14 on C13 axial,0.031
4,C1-O2-C3-O4 -1°; O2-C3-C5-C6 -81°,0.186
5,C1-O2-C3-O4 1°; O2-C3-C5-C6 -154°,0.187

COC(=O)[C@@H]1CC[C@H]2[C@@H](CCC[C@H]2C)C1

conformer,shape,relative energy (eV)
1,C1-O2-C3-O4 1°; O2-C3-C5-C6 68°,0.000
2,C1-O2-C3-O4 0°; O2-C3-C5-C6 -70°,0.010
3,C1-O2-C3-O4 1°; O2-C3-C5-C6 -168°,0.017
4,C1-O2-C3-O4 -1°; O2-C3-C5-C6 47°,0.041
5,C1-O2-C3-O4 -1°; O2-C3-C5-C6 51°,0.044

COc1ccc([C@@H](C)CP(C)C)n1[C@@](C)(S)CS

conformer,shape,relative energy (eV)
1,C1-O2-C3-C4 2°; C5-C6-C7-C8 -23°; C6-C7-C9-P10 -59°; C7-C9-P10-C11 91°; C6-N13-C14-C15 6°,0.000
2,C1-O2-C3-C4 -1°; C5-C6-C7-C8 -92°; C6-C7-C9-P10 163°; C7-C9-P10-C11 179°; C6-N13-C14-C15 -9°,0.118
3,C1-O2-C3-C4 0°; C5-C6-C7-C8 -26°; C6-C7-C9-P10 168°; C7-C9-P10-C11 -25°; C6-N13-C14-C15 1°,0.278
4,C1-O2-C3-C4 1°; C5-C6-C7-C8 -24°; C6-C7-C9-P10 173°; C7-C9-P10-C11 -81°; C6-N13-C14-C15 131°,0.340

COC(=O)COC(=O)c1cccc(CN)c1

conformer,shape,relative energy (eV)
1,C1-O2-C3-O4 0°; O2-C3-C5-O6 173°; C3-C5-O6-C7 -73°; C5-O6-C7-O8 -3°; O6-C7-C9-C10 -1°,0.000
2,C1-O2-C3-O4 0°; O2-C3-C5-O6 -174°; C3-C5-O6-C7 73°; C5-O6-C7-O8 4°; O6-C7-C9-C10 0°,0.008
3,C1-O2-C3-O4 0°; O2-C3-C5-O6 -173°; C3-C5-O6-C7 73°; C5-O6-C7-O8 4°; O6-C7-C9-C10 -176°,0.012
4,C1-O2-C3-O4 0°; O2-C3-C5-O6 -174°; C3-C5-O6-C7 74°; C5-O6-C7-O8 4°; O6-C7-C9-C10 -175°,0.013
5,C1-O2-C3-O4 3°; O2-C3-C5-O6 12°; C3-C5-O6-C7 71°; C5-O6-C7-O8 2°; O6-C7-C9-C10 2°,0.018